Reaction thermochemistry, computed (isolated molecules, 298.15 K, machine-learned potential, ±3 kJ/mol):

| reaction | type | ΔH (kJ/mol) | Gibbs energy of reaction (kJ/mol) |
| --- | --- | --- | --- |
| N#Cc1cc2ccc([N+](=O)[O-])cc2o1 + nitric acid (O[N+](=O)[O-]) ⇌ N#Cc1cc2cc([N+](=O)[O-])c([N+](=O)[O-])cc2o1 + water (O) | nitration of the aromatic ring with nitric acid | -74.1 | -68.0 |
| N#Cc1cc2ccc([N+](=O)[O-])cc2o1 + chlorine (ClCl) ⇌ N#Cc1oc2cc([N+](=O)[O-])ccc2c1Cl + hydrogen chloride (Cl) | chlorination of the aromatic ring | -104.2 | -102.6 |
| N#Cc1cc2ccc([N+](=O)[O-])cc2o1 + chlorine (ClCl) ⇌ N#Cc1cc2ccc([N+](=O)[O-])c(Cl)c2o1 + hydrogen chloride (Cl) | chlorination of the aromatic ring | -83.9 | -82.1 |
| N#Cc1cc2ccc([N+](=O)[O-])cc2o1 + water (O) ⇌ NC(=O)c1cc2ccc([N+](=O)[O-])cc2o1 | addition of water to the C≡N bond | -99.1 | -52.8 |
| CC(=O)Nc1ccc2ccc(O)cc2n1 + chlorine (ClCl) ⇌ CC(=O)Nc1cc(Cl)c2ccc(O)cc2n1 + hydrogen chloride (Cl) | chlorination of the aromatic ring | -122.3 | -120.0 |
| CC(=O)Nc1ccc2ccc(O)cc2n1 + nitric acid (O[N+](=O)[O-]) ⇌ CC(=O)Nc1cc([N+](=O)[O-])c2ccc(O)cc2n1 + water (O) | nitration of the aromatic ring with nitric acid | -104.1 | -98.5 |
| CC(=O)Nc1ccc2ccc(O)cc2n1 + methane (C) ⇌ ethane (CC) + O=CNc1ccc2ccc(O)cc2n1 | exchange of groups with methane | 37.1 | 36.6 |
| CC(=O)Nc1ccc2ccc(O)cc2n1 + chlorine (ClCl) ⇌ CC(=O)Nc1ccc2cc(Cl)c(O)cc2n1 + hydrogen chloride (Cl) | chlorination of the aromatic ring | -123.7 | -120.7 |
| O=[N+]([O-])c1cnccc1F + chlorine (ClCl) ⇌ O=[N+]([O-])c1cnc(Cl)cc1F + hydrogen chloride (Cl) | chlorination of the aromatic ring | -121.6 | -119.5 |
| O=[N+]([O-])c1cnccc1F + chlorine (ClCl) ⇌ O=[N+]([O-])c1cncc(Cl)c1F + hydrogen chloride (Cl) | chlorination of the aromatic ring | -103.0 | -101.0 |
| O=[N+]([O-])c1cnccc1F + nitric acid (O[N+](=O)[O-]) ⇌ O=[N+]([O-])c1nccc(F)c1[N+](=O)[O-] + water (O) | nitration of the aromatic ring with nitric acid | -82.4 | -76.7 |
| O=[N+]([O-])c1cnccc1F + nitric acid (O[N+](=O)[O-]) ⇌ O=[N+]([O-])c1cc(F)c([N+](=O)[O-])cn1 + water (O) | nitration of the aromatic ring with nitric acid | -102.9 | -97.6 |
| CN(C)CN(C)C=O + chlorine (ClCl) ⇌ CN(C=O)CN(C)CCl + hydrogen chloride (Cl) | chlorination of a saturated carbon | -141.6 | -139.2 |
| CN(C)CN(C)C=O + water (O) ⇌ CNCN(C)C + formic acid (O=CO) | hydrolysis of the C(=O)-N bond | 40.0 | 37.1 |
| CN(C)CN(C)C=O + chlorine (ClCl) ⇌ CN(C)C(Cl)N(C)C=O + hydrogen chloride (Cl) | chlorination of a saturated carbon | -127.1 | -123.8 |
| CN(C)CN(C)C=O + hydrogen peroxide (OO) ⇌ CN(C)CN(C)C(=O)O + water (O) | oxidation of the C(=O)-H group with hydrogen peroxide | -341.9 | -336.0 |